Bond dissociation enthalpies (computed, gas phase, 298.15 K, some bonds left out, ±1.9 kJ/mol)

Oc1nc(Br)cs1:

| bond | radicals formed | bond dissociation enthalpy (kJ/mol) |
| --- | --- | --- |
| O-H | [O]c1nc(Br)cs1 + [H] (hydrogen atom) | 331.9 |
| C-Br | Oc1n[c]cs1 + [Br] (bromine atom) | 343.7 |
| C-O | [OH] (hydroxyl radical) + Brc1cs[c]n1 | 476.9 |
| C-H | Oc1nc(Br)[c]s1 + [H] (hydrogen atom) | 503.1 |

CC(C)CCCC=O:

| bond | radicals formed | bond dissociation enthalpy (kJ/mol) |
| --- | --- | --- |
| C-C | [CH2]CC(C)C + [CH2]C=O | 345.4 |
| C-C | [CH2]CCC(C)C + [CH]=O (formyl radical) | 350.7 |
| C-C | C[CH]C (isopropyl radical) + [CH2]CCC=O | 365.1 |
| C-C | [CH3] (methyl radical) + C[CH]CCCC=O | 368.4 |
| C-C | [CH2]C(C)C + [CH2]CC=O | 371.2 |
| C-H | CC(C)CCC[C]=O + [H] (hydrogen atom) | 373.0 |
| C-H | CC(C)CC[CH]C=O + [H] (hydrogen atom) | 378.6 |
| C-H | C[C](C)CCCC=O + [H] (hydrogen atom) | 405.0 |
| C-H | CC(C)C[CH]CC=O + [H] (hydrogen atom) | 413.6 |
| C-H | CC(C)[CH]CCC=O + [H] (hydrogen atom) | 414.4 |
| C-H | [CH2]C(C)CCCC=O + [H] (hydrogen atom) | 425.7 |

CSc1cnncn1:

| bond | radicals formed | bond dissociation enthalpy (kJ/mol) |
| --- | --- | --- |
| C-S | [CH3] (methyl radical) + [S]c1cnncn1 | 328.7 |
| C-S | C[S] + [c]1cnncn1 | 352.6 |
| C-H | [CH2]Sc1cnncn1 + [H] (hydrogen atom) | 399.3 |
| C-H | CSc1[c]nncn1 + [H] (hydrogen atom) | 452.6 |
| C-H | CSc1cnn[c]n1 + [H] (hydrogen atom) | 459.0 |

NC(C[N+](=O)[O-])C(F)F:

| bond | radicals formed | bond dissociation enthalpy (kJ/mol) |
| --- | --- | --- |
| C-N | [CH2]C(N)C(F)F + O=[N+][O-] | 255.7 |
| C-C | N[CH]C(F)F + [CH2][N+](=O)[O-] | 348.5 |
| C-C | N[CH]C[N+](=O)[O-] + F[CH]F | 355.4 |
| C-N | [NH2] (amino radical) + O=[N+]([O-])C[CH]C(F)F | 373.3 |
| C-H | N[C](C[N+](=O)[O-])C(F)F + [H] (hydrogen atom) | 378.5 |
| C-H | NC([CH][N+](=O)[O-])C(F)F + [H] (hydrogen atom) | 409.6 |
| C-H | NC(C[N+](=O)[O-])[C](F)F + [H] (hydrogen atom) | 433.0 |
| N-H | [NH]C(C[N+](=O)[O-])C(F)F + [H] (hydrogen atom) | 433.9 |
| C-F | NC([CH]F)C[N+](=O)[O-] + [F] (fluorine atom) | 508.7 |

COC(=O)C(Br)CO:

| bond | radicals formed | bond dissociation enthalpy (kJ/mol) |
| --- | --- | --- |
| C-Br | COC(=O)[CH]CO + [Br] (bromine atom) | 266.1 |
| C-C | COC(=O)[CH]Br + [CH2]O | 346.8 |
| C-O | [CH3] (methyl radical) + [O]C(=O)C(Br)CO | 379.1 |
| C-C | CO[C]=O + OC[CH]Br | 383.1 |
| C-H | COC(=O)[C](Br)CO + [H] (hydrogen atom) | 390.3 |
| C-O | [CH2]C(Br)C(=O)OC + [OH] (hydroxyl radical) | 392.3 |
| C-H | [CH2]OC(=O)C(Br)CO + [H] (hydrogen atom) | 418.4 |
| C-O | C[O] (methoxy radical) + O=[C]C(Br)CO | 428.0 |
| O-H | COC(=O)C(Br)C[O] + [H] (hydrogen atom) | 450.3 |

CC(=O)NC(C)Cl:

| bond | radicals formed | bond dissociation enthalpy (kJ/mol) |
| --- | --- | --- |
| C-Cl | C[CH]NC(C)=O + [Cl] (chlorine atom) | 333.2 |
| C-C | CC(=O)N[CH]Cl + [CH3] (methyl radical) | 363.6 |
| C-C | [CH3] (methyl radical) + CC(Cl)N[C]=O | 373.8 |
| C-N | CC([NH])=O + C[CH]Cl | 395.9 |
| C-H | C[C](Cl)NC(C)=O + [H] (hydrogen atom) | 401.3 |
| C-N | C[C]=O (acetyl radical) + CC([NH])Cl | 401.4 |
| C-H | [CH2]C(=O)NC(C)Cl + [H] (hydrogen atom) | 411.1 |
| C-H | [CH2]C(Cl)NC(C)=O + [H] (hydrogen atom) | 427.9 |
| N-H | CC(=O)[N]C(C)Cl + [H] (hydrogen atom) | 453.9 |

C=Cc1cccs1 (2-vinylthiophene):

| bond | radicals formed | bond dissociation enthalpy (kJ/mol) |
| --- | --- | --- |
| C-H | C=[C]c1cccs1 + [H] (hydrogen atom) | 427.2 |
| C-H | [CH]=Cc1cccs1 + [H] (hydrogen atom) | 467.3 |
| C-H | C=Cc1c[c]cs1 + [H] (hydrogen atom) | 483.3 |
| C-H | C=Cc1[c]ccs1 + [H] (hydrogen atom) | 483.7 |
| C-H | C=Cc1cc[c]s1 + [H] (hydrogen atom) | 491.8 |
| C-C | [CH]=C (vinyl radical) + [c]1cccs1 | 510.2 |

NCNC(=O)CBr:

| bond | radicals formed | bond dissociation enthalpy (kJ/mol) |
| --- | --- | --- |
| C-Br | [CH2]C(=O)NCN + [Br] (bromine atom) | 277.6 |
| C-N | [NH2] (amino radical) + [CH2]NC(=O)CBr | 347.4 |
| C-C | NCN[C]=O + [CH2]Br | 362.7 |
| C-H | N[CH]NC(=O)CBr + [H] (hydrogen atom) | 382.5 |
| C-H | NCNC(=O)[CH]Br + [H] (hydrogen atom) | 394.4 |
| C-N | [CH2]N + [NH]C(=O)CBr | 396.8 |
| C-N | [NH]CN + O=[C]CBr | 409.9 |
| N-H | [NH]CNC(=O)CBr + [H] (hydrogen atom) | 428.3 |
| N-H | NC[N]C(=O)CBr + [H] (hydrogen atom) | 460.9 |